Calculated isomers (gas phase, 298.15 K):

C10H13N7O2S2 (±0.04 eV)

isomer: ΔH relative to the lowest isomer listed (eV)
NS(=O)(=O)CSc1[nH]cnc1NC/C=N/c1ccncn1: 0.000
CSc1cnnnc1[C@H](SC)[C@H](N)OC(=O)c1ncn[nH]1: 1.254
NCNN(/C(=N\c1cccnc1)S(N)(=O)=O)c1cnsc1: 1.733

C14H24N4O3S (±0.014 eV)

NC(=O)N1CC[C@H]2CC[C@H]([N+](=O)[O-])[C@]21NC[C@@H]1CCCCS1: 0.000
NC(=O)N1CC[C@H]2CC[C@H]([N+](=O)[O-])[C@]21NC[C@H]1CCCCS1: 0.148
NC(=O)N1CC[C@H]2CC[C@H]([N+](=O)[O-])[C@@]21NC[C@@H]1CCCCS1: 0.428
NC(=O)N1CC[C@H]2CC[C@H]([N+](=O)[O-])[C@@]21NC[C@H]1CCCCS1: 0.429

C19H32S (±0.04 eV)

C1C[C@H]2CC[C@H](CCC[C@]34CCCC[C@H]3SCC4)[C@H]2C1: 0.000
C1C[C@H](CCC[C@@]23CCCC[C@H]2CSC3)[C@@H]2CC[C@@H]2C1: 0.770

C13H16N6O (±0.013 eV)

O=C(c1ncn[nH]1)N1Cc2nc[nH]c2[C@H]2CCCC[C@H]21: 0.000
O=C(c1ncn[nH]1)N1Cc2nc[nH]c2[C@H]2CCCC[C@@H]21: 0.138